Relaxed molecules: computed positions (Å); atoms in the order of the SMILES, hydrogens last

**C=CC[C@@H]1C(=O)NC(=O)[C@@H]1O**

Positions:
C1 1.769 0.877 -1.685
C2 0.878 1.176 -0.742
C3 1.049 0.812 0.702
C4 0.148 -0.350 1.157
C5 0.406 -1.552 0.261
O6 1.396 -2.233 0.213
N7 -0.702 -1.708 -0.568
C8 -1.685 -0.772 -0.341
O9 -2.641 -0.529 -1.036
C10 -1.351 -0.096 0.980
O11 -1.712 1.257 0.982
H12 2.687 0.354 -1.445
H13 1.606 1.148 -2.718
H14 -0.035 1.696 -1.010
H15 2.081 0.512 0.884
H16 0.825 1.671 1.334
H17 0.402 -0.612 2.182
H18 -0.702 -2.332 -1.358
H19 -1.904 -0.646 1.751
H20 -2.516 1.328 0.456

Bonds of each atom but hydrogen, with their lengths:
C1: C2 1.331, H12 1.083, H13 1.080
C2: C1 1.331, C3 1.499, H14 1.084
C3: C2 1.499, C4 1.539, H15 1.090, H16 1.090
C4: C3 1.539, C5 1.521, C10 1.531, H17 1.088
C5: C4 1.521, O6 1.203, N7 1.393
O6: C5 1.203
N7: C5 1.393, C8 1.376, H18 1.007
C8: N7 1.376, O9 1.207, C10 1.521
O9: C8 1.207
C10: C4 1.531, C8 1.521, O11 1.400, H19 1.097
O11: C10 1.400, H20 0.963

**C=C[C@@H](O)C[C@@H](O)C=C**

Positions:
C1 -1.069 -3.189 -1.079
C2 -0.842 -1.952 -1.514
C3 0.218 -1.053 -0.962
O4 1.021 -0.638 -2.055
C5 -0.413 0.137 -0.238
C6 0.576 0.958 0.573
O7 1.574 1.443 -0.338
C8 -0.085 2.106 1.267
C9 -0.055 2.284 2.587
H10 -0.463 -3.626 -0.296
H11 -1.859 -3.798 -1.494
H12 -1.440 -1.530 -2.315
H13 0.819 -1.623 -0.242
H14 1.535 0.118 -1.751
H15 -0.901 0.780 -0.975
H16 -1.178 -0.230 0.447
H17 1.050 0.311 1.319
H18 2.195 1.983 0.155
H19 -0.597 2.815 0.625
H20 0.458 1.582 3.232
H21 -0.545 3.123 3.057

Bonds of each atom but hydrogen, with their lengths:
C1: C2 1.331, H10 1.082, H11 1.080
C2: C1 1.331, C3 1.495, H12 1.085
C3: C2 1.495, O4 1.418, C5 1.529, H13 1.097
O4: C3 1.418, H14 0.963
C5: C3 1.529, C6 1.520, H15 1.093, H16 1.090
C6: C5 1.520, O7 1.436, C8 1.495, H17 1.095
O7: C6 1.436, H18 0.959
C8: C6 1.495, C9 1.332, H19 1.085
C9: C8 1.332, H20 1.083, H21 1.079

**N[C@@H]1NC(=O)[C@@H]1c1ccc(Cl)cc1**

Positions:
N1 -0.265 -2.052 -1.258
C2 -1.465 -1.315 -0.996
N3 -1.862 -0.466 -2.110
C4 -1.878 0.711 -1.416
O5 -2.139 1.841 -1.732
C6 -1.444 0.004 -0.120
C7 -0.131 0.385 0.477
C8 0.219 -0.094 1.742
C9 1.462 0.181 2.295
C10 2.367 0.950 1.574
Cl11 3.916 1.304 2.257
C12 2.041 1.446 0.320
C13 0.792 1.161 -0.222
H14 -0.056 -2.686 -0.499
H15 0.525 -1.429 -1.371
H16 -2.239 -2.014 -0.683
H17 -2.131 -0.691 -3.054
H18 -2.237 0.014 0.628
H19 -0.491 -0.687 2.304
H20 1.730 -0.188 3.274
H21 2.754 2.051 -0.220
H22 0.530 1.569 -1.189

Bonds of each atom but hydrogen, with their lengths:
N1: C2 1.432, H14 1.011, H15 1.012
C2: N1 1.432, N3 1.456, C6 1.584, H16 1.089
N3: C2 1.456, C4 1.366, H17 1.007
C4: N3 1.366, O5 1.202, C6 1.539
O5: C4 1.202
C6: C2 1.584, C4 1.539, C7 1.492, H18 1.090
C7: C6 1.492, C8 1.397, C13 1.394
C8: C7 1.397, C9 1.388, H19 1.082
C9: C8 1.388, C10 1.389, H20 1.080
C10: C9 1.389, Cl11 1.730, C12 1.387
Cl11: C10 1.730
C12: C10 1.387, C13 1.391, H21 1.080
C13: C7 1.394, C12 1.391, H22 1.082

**CO/C=C/N(C)C[C@@H]1CO1**

Positions:
C1 1.579 -1.193 3.029
O2 0.215 -1.492 2.850
C3 -0.421 -0.800 1.859
C4 0.110 0.176 1.108
N5 -0.593 0.952 0.173
C6 -1.981 0.591 -0.032
C7 0.142 1.191 -1.058
C8 0.247 -0.005 -1.963
C9 0.392 0.155 -3.408
O10 -0.864 -0.225 -2.842
H11 1.934 -1.838 3.825
H12 1.719 -0.147 3.314
H13 2.147 -1.392 2.116
H14 -1.448 -1.115 1.772
H15 1.146 0.465 1.221
H16 -2.109 -0.434 -0.401
H17 -2.416 1.269 -0.763
H18 -2.520 0.693 0.910
H19 1.146 1.526 -0.788
H20 -0.348 1.998 -1.606
H21 0.625 -0.914 -1.506
H22 0.884 -0.616 -3.986
H23 0.419 1.154 -3.826

Bonds of each atom but hydrogen, with their lengths:
C1: O2 1.408, H11 1.084, H12 1.093, H13 1.094
O2: C1 1.408, C3 1.366
C3: O2 1.366, C4 1.341, H14 1.078
C4: C3 1.341, N5 1.404, H15 1.081
N5: C4 1.404, C6 1.449, C7 1.454
C6: N5 1.449, H16 1.097, H17 1.088, H18 1.090
C7: N5 1.454, C8 1.503, H19 1.092, H20 1.092
C8: C7 1.503, C9 1.461, O10 1.434, H21 1.085
C9: C8 1.461, O10 1.429, H22 1.082, H23 1.083
O10: C8 1.434, C9 1.429